# Isomers, calculated (isolated molecules, 298.15 K)

## C9H13F2NO3 (±3 kJ/mol)

isomer: enthalpy above the lowest of these (kJ/mol)
- CC(=O)[C@@H]1[C@@H](C)[C@@H]1/C(COC(F)F)=N\O: 0.0
- O=[N+]([O-])[C@@]1(C(F)F)CC[C@@H]2CCOC[C@H]21: 49.4

## C7H11NO4 (±0.9 kJ/mol)

- COC[C@@H]1NC(=O)[C@H]1CC(=O)O: 0.0
- COC[C@@H]1NC(=O)[C@@H]1CC(=O)O: 8.6

## C10H16O (±0.9 kJ/mol)

- C=C(C)CO/C=C/C1CCC1: 0.0
- C=C(C)CO/C=C\C1CCC1: 4.0

## C6H7FN2O2 (±2 kJ/mol)

- O=C(O)Cc1cc(CF)[nH]n1: 0.0
- NCc1cc(F)c(C(N)=O)o1: 37.4
- CC(=O)Oc1cc(CF)[nH]n1: 46.5
- COC(=O)c1cc(CF)[nH]n1: 49.3

## C19H35NOSSi (±4 kJ/mol)

- C=CN1CCC[C@@H](/C=C/[C@@H]2CC[C@@H](CO)CS[C@@H]2[Si](C)(C)C)C1: 0.0
- C[Si](C)(C)[C@@H](CO)[C@@H]1NCCCC[C@H]2CCS[C@@]21/C=C/C1CC1: 48.8

## C8H10F2 (±0.8 kJ/mol)

- C=CCC(=C)/C=C/C(F)F: 0.0
- C=CCC(=C)/C=C\C(F)F: 12.4

## C14H21FN4O4S (±1.4 kJ/mol)

- COc1nnc(N(CNC(C)=O)C[C@@H]2C[C@H]3COC[C@@H]3[C@H](F)S2)o1: 0.0
- COc1nnc(N(CNC(C)=O)C[C@@H]2C[C@H]3COC[C@@H]3[C@@H](F)S2)o1: 8.5
- COc1nnc(N(CNC(C)=O)C[C@@H]2C[C@@H]3COC[C@@H]3[C@H](F)S2)o1: 8.8
- COc1nnc(N(CNC(C)=O)C[C@@H]2C[C@@H]3COC[C@H]3[C@H](F)S2)o1: 24.6

## C6H7F4N (±0.9 kJ/mol)

- C=C[C@@H](N/C=C\F)C(F)(F)F: 0.0
- C=C[C@@H](N/C=C/F)C(F)(F)F: 14.3